**Computed conformers of C1N[C@H]2CC[C@@H]3SCC[C@H]3[C@H]2O1 (isolated molecules, atoms numbered as in the SMILES, hydrogens last, ±0.1 kcal/mol)**

conformer: shape, ΔE (kcal/mol)
- 1: N2 on C3 equatorial; S7 on C6 equatorial; C9 on C10 equatorial; O12 on C11 axial, 0.00
- 2: differs in other angles, 1.59
- 3: N2 on C3 equatorial; S7 on C6 equatorial; C9 on C10 equatorial; O12 on C11 axial, 1.81
- 4: differs in other angles, 4.35